Deprotonation enthalpies of C=C(C)CC(O)CO (calculated, isolated molecules, 298.15 K, ±1.9 kJ/mol)

ion formed	atom	deprotonation enthalpy (kJ/mol)
C=C(C)CC([O-])CO	O	1504
C=C(C)CC(O)C[O-]	O	1516